**Conformers, computed (isolated molecules, atoms numbered as in the SMILES, hydrogens last, machine-learned potential, ±0.1 kcal/mol)**

CC(C)(C)c1ccc2cc(O)cc(C(=O)O)c2c1:

conformer	shape	energy above the lowest (kcal/mol)
1	C1-C2-C5-C6 -180°; C9-C10-O11-H31 0°; C12-C13-C14-O15 163°; C13-C14-O16-H33 178°	0.00
2	C1-C2-C5-C6 -180°; C9-C10-O11-H31 179°; C12-C13-C14-O15 -168°; C13-C14-O16-H33 -179°	0.20
3	C1-C2-C5-C6 -1°; C9-C10-O11-H31 179°; C12-C13-C14-O15 -169°; C13-C14-O16-H33 -179°	0.93
4	C1-C2-C5-C6 -180°; C9-C10-O11-H31 -1°; C12-C13-C14-O15 -26°; C13-C14-O16-H33 -178°	1.51

CC(C)(CO)[C@H]1CCCCC[C@H]1C(=O)Cc1cnnnc1:

conformer	shape	energy above the lowest (kcal/mol)
1	C1-C2-C4-O5 -170°; C2-C4-O5-H30 68°; C1-C2-C6-C7 80°; C11-C12-C13-O14 103°; C12-C13-C15-C16 -149°	0.00
2	C1-C2-C4-O5 163°; C2-C4-O5-H30 175°; C1-C2-C6-C7 43°; C11-C12-C13-O14 97°; C12-C13-C15-C16 -161°	0.37
3	C1-C2-C4-O5 -68°; C2-C4-O5-H30 171°; C1-C2-C6-C7 177°; C11-C12-C13-O14 -117°; C12-C13-C15-C16 163°	2.31
4	C1-C2-C4-O5 -60°; C2-C4-O5-H30 170°; C1-C2-C6-C7 179°; C11-C12-C13-O14 94°; C12-C13-C15-C16 -99°	4.19
5	C1-C2-C4-O5 -54°; C2-C4-O5-H30 73°; C1-C2-C6-C7 -40°; C11-C12-C13-O14 100°; C12-C13-C15-C16 171°	4.27

CC(C)(CO)[C@H]1CCCCC[C@@H]1C(=O)Cc1cnnnc1:

conformer	shape	energy above the lowest (kcal/mol)
1	C1-C2-C4-O5 63°; C2-C4-O5-H30 -94°; C1-C2-C6-C7 -177°; C11-C12-C13-O14 -94°; C12-C13-C15-C16 85°	0.00
2	C1-C2-C4-O5 55°; C2-C4-O5-H30 78°; C1-C2-C6-C7 57°; C11-C12-C13-O14 -86°; C12-C13-C15-C16 -172°; hydrogen bond O5-H···O14 1.95 Å	0.47
3	C1-C2-C4-O5 175°; C2-C4-O5-H30 80°; C1-C2-C6-C7 -68°; C11-C12-C13-O14 -76°; C12-C13-C15-C16 -87°; hydrogen bond O5-H···O14 1.98 Å	1.77
4	C1-C2-C4-O5 -55°; C2-C4-O5-H30 158°; C1-C2-C6-C7 -51°; C11-C12-C13-O14 -93°; C12-C13-C15-C16 166°	2.23
5	C1-C2-C4-O5 -179°; C2-C4-O5-H30 177°; C1-C2-C6-C7 -53°; C11-C12-C13-O14 -86°; C12-C13-C15-C16 -13°	2.98

COc1n[nH]c(OC(=O)c2nnc(S(N)(=O)=O)[nH]2)c1Cl:

conformer	shape	energy above the lowest (kcal/mol)
1	C1-O2-C3-N4 0°; N5-C6-O7-C8 1°; C6-O7-C8-O9 0°; O7-C8-C10-N11 180°; N12-C13-S14-N15 -20°; hydrogen bond N5-H···O9 2.13 Å	0.00
2	C1-O2-C3-N4 0°; N5-C6-O7-C8 -1°; C6-O7-C8-O9 0°; O7-C8-C10-N11 -180°; N12-C13-S14-N15 7°; hydrogen bond N5-H···O9 2.13 Å	0.04
3	C1-O2-C3-N4 0°; N5-C6-O7-C8 -118°; C6-O7-C8-O9 4°; O7-C8-C10-N11 -3°; N12-C13-S14-N15 1°	0.52
4	C1-O2-C3-N4 1°; N5-C6-O7-C8 118°; C6-O7-C8-O9 -4°; O7-C8-C10-N11 3°; N12-C13-S14-N15 64°	1.94
5	C1-O2-C3-N4 0°; N5-C6-O7-C8 106°; C6-O7-C8-O9 -7°; O7-C8-C10-N11 175°; N12-C13-S14-N15 9°	2.35

CC(=O)C[C@H](O)/C=C\C(=O)C(C)(C)C:

conformer	shape	energy above the lowest (kcal/mol)
1	C1-C2-C4-C5 -165°; C2-C4-C5-O6 -64°; C4-C5-O6-H21 61°; C4-C5-C7-C8 -82°; C7-C8-C9-O10 15°; hydrogen bond O6-H···O3 2.05 Å	0.00
2	C1-C2-C4-C5 -168°; C2-C4-C5-O6 -63°; C4-C5-O6-H21 62°; C4-C5-C7-C8 -84°; C7-C8-C9-O10 20°; hydrogen bond O6-H···O3 2.05 Å	0.02
3	C1-C2-C4-C5 -94°; C2-C4-C5-O6 59°; C4-C5-O6-H21 169°; C4-C5-C7-C8 -168°; C7-C8-C9-O10 -20°; hydrogen bond O6-H···O10 1.93 Å	1.35
4	C1-C2-C4-C5 179°; C2-C4-C5-O6 -175°; C4-C5-O6-H21 170°; C4-C5-C7-C8 -168°; C7-C8-C9-O10 -26°; hydrogen bond O6-H···O10 1.96 Å	1.64

C#C/C=N\OC(=O)C[Si](C)(C)C:

conformer	shape	energy above the lowest (kcal/mol)
1	C3-N4-O5-C6 -178°; N4-O5-C6-O7 -4°; O5-C6-C8-Si9 -92°; C6-C8-Si9-C10 -68°	0.00
2	C3-N4-O5-C6 -175°; N4-O5-C6-O7 0°; O5-C6-C8-Si9 -90°; C6-C8-Si9-C10 -61°	0.01
3	C3-N4-O5-C6 -173°; N4-O5-C6-O7 2°; O5-C6-C8-Si9 -82°; C6-C8-Si9-C10 74°	0.09
4	C3-N4-O5-C6 179°; N4-O5-C6-O7 179°; O5-C6-C8-Si9 -92°; C6-C8-Si9-C10 178°	0.53